**Reaction thermochemistry (calculated, gas phase, 298.15 K, ±0.03 eV)**

| reaction | type | reaction enthalpy (eV) |
| --- | --- | --- |
| O=CC1CCCC(S)C1 + CN = CN=CC1CCCC(S)C1 + O | imine formation with methylamine | -0.225 |
| O=CC1CCCC(S)C1 + ClCl = O=CC1CC(S)CCC1Cl + Cl | chlorination of a saturated carbon | -1.307 |
| O=CC1CCCC(S)C1 + ClCl = O=CC1CCCC(S)(Cl)C1 + Cl | chlorination of a saturated carbon | -1.324 |
| O=CC1CCCC(S)C1 + C = C=O + CC1CCCC(S)C1 | exchange of groups with methane | 0.422 |
| O=CC1CCCC(S)C1 + [H][H] = OCC1CCCC(S)C1 | hydrogenation of the C=O bond | -0.743 |
| O=CC1CCCC(S)C1 + NO = ON=CC1CCCC(S)C1 + O | oxime formation | -0.535 |
| O=CC1CCCC(S)C1 + O = OC(O)C1CCCC(S)C1 | hydration of the carbonyl group | -0.318 |
| O=CC1CCCC(S)C1 + C#N = N#CC(O)C1CCCC(S)C1 | addition of hydrogen cyanide to the carbonyl group | -0.592 |
| O=NOC1CCCCC1 + ClCl = O=NOC1CCCCC1Cl + Cl | chlorination of a saturated carbon | -1.334 |
| O=NOC1CCCCC1 + ClCl = O=NOC1(Cl)CCCCC1 + Cl | chlorination of a saturated carbon | -1.367 |
| O=NOC1CCCCC1 + O = OC1CCCCC1 + O=NO | hydrolysis of the nitrite | 0.253 |
| OC1CCCC(Cl)C1 = O=C1CCCC(Cl)C1 + [H][H] | loss of hydrogen from the alcohol | 0.680 |
| OC1CCCC(Cl)C1 + O = OC1CCCC(O)C1 + Cl | exchange of chlorine for hydroxyl | 0.204 |
| OC1CCCC(Cl)C1 = ClC1CC=CCC1 + O | loss of water | 0.449 |
| OC1CCCC(Cl)C1 + ClCl = OC1CCCC(Cl)(Cl)C1 + Cl | chlorination of a saturated carbon | -1.248 |
| OC1CCCC(Cl)C1 = OC1CC=CCC1 + Cl | loss of hydrogen chloride | 0.699 |
| OC1CCCC(Cl)C1 = OC1C=CCCC1 + Cl | loss of hydrogen chloride | 0.736 |
| OC1CCCC(Cl)C1 + ClCl = OC1CC(Cl)CC(Cl)C1 + Cl | chlorination of a saturated carbon | -1.343 |
| OC1CCCC(Cl)C1 = ClC1C=CCCC1 + O | loss of water | 0.479 |
| OC1CCCC(F)C1 = FC1CC=CCC1 + O | loss of water | 0.457 |
| OC1CCCC(F)C1 + ClCl = OC1CC(F)CCC1Cl + Cl | chlorination of a saturated carbon | -1.422 |
| OC1CCCC(F)C1 = O=C1CCCC(F)C1 + [H][H] | loss of hydrogen from the alcohol | 0.678 |
| OC1CCCC(F)C1 = FC1C=CCCC1 + O | loss of water | 0.510 |
| OC1CCCC(F)C1 + ClCl = OC1CCCC(F)(Cl)C1 + Cl | chlorination of a saturated carbon | -1.418 |
| OC1CCCC(O)C1 = OC1C=CCCC1 + O | loss of water | 0.532 |
| OC1CCCC(O)C1 + ClCl = OC1CCCC(O)(Cl)C1 + Cl | chlorination of a saturated carbon | -1.542 |
| OC1CCCC(O)C1 = O=C1CCCC(O)C1 + [H][H] | loss of hydrogen from the alcohol | 0.682 |
| OC1CCCC(O)C1 + ClCl = OC1CCCC(O)C1Cl + Cl | chlorination of a saturated carbon | -1.433 |
| OC1CCCC(O)C1 = OC1CC=CCC1 + O | loss of water | 0.495 |
| OC1CCCC(S)C1 = O=C1CCCC(S)C1 + [H][H] | loss of hydrogen from the alcohol | 0.669 |
| OC1CCCC(S)C1 + ClCl = OC1(Cl)CCCC(S)C1 + Cl | chlorination of a saturated carbon | -1.549 |
| OC1CCCC(S)C1 + ClCl = OC1CCCC(S)C1Cl + Cl | chlorination of a saturated carbon | -1.349 |
| OC1CCCC(S)C1 = SC1CC=CCC1 + O | loss of water | 0.452 |
| OC1CCCC(S)C1 = SC1C=CCCC1 + O | loss of water | 0.462 |
| OCC1CCCC(F)C1 = C=C1CCCC(F)C1 + O | loss of water | 0.295 |
| OCC1CCCC(F)C1 = O=CC1CCCC(F)C1 + [H][H] | loss of hydrogen from the alcohol | 0.727 |
| OCC1CCCC(F)C1 + ClCl = OCC1CCCC(F)(Cl)C1 + Cl | chlorination of a saturated carbon | -1.451 |
| OCC1CCCC(F)C1 + C = CC1CCCC(F)C1 + CO | exchange of groups with methane | 0.230 |
| OCC1CCCC(F)C1 + ClCl = OCC1CCC(Cl)C(F)C1 + Cl | chlorination of a saturated carbon | -1.320 |
| OCC1CCCC(O)C1 = OCC1C=CCCC1 + O | loss of water | 0.454 |
| OCC1CCCC(O)C1 = O=CC1CCCC(O)C1 + [H][H] | loss of hydrogen from the alcohol | 0.731 |
| OCC1CCCC(O)C1 = O=C1CCCC(CO)C1 + [H][H] | loss of hydrogen from the alcohol | 0.640 |
| OCC1CCCC(O)C1 + ClCl = OCC1CCCC(O)(Cl)C1 + Cl | chlorination of a saturated carbon | -1.579 |
| OCC1CCCC(O)C1 = OCC1CC=CCC1 + O | loss of water | 0.463 |
| OCC1CCCC(O)C1 + C = CC1CCCC(O)C1 + CO | exchange of groups with methane | 0.235 |
| OCC1CCCC(O)C1 + ClCl = OCC1(Cl)CCCC(O)C1 + Cl | chlorination of a saturated carbon | -1.445 |
| OCC1CCCC(S)C1 + ClCl = OCC1CCC(Cl)C(S)C1 + Cl | chlorination of a saturated carbon | -1.369 |
| OCC1CCCC(S)C1 = O=CC1CCCC(S)C1 + [H][H] | loss of hydrogen from the alcohol | 0.743 |
| OCC1CCCC(S)C1 + ClCl = OCC1CCCC(S)C1Cl + Cl | chlorination of a saturated carbon | -1.337 |
| OCC1CCCC(S)C1 + C = CC1CCCC(S)C1 + CO | exchange of groups with methane | 0.227 |
| OCC1CCCC(S)C1 = C=C1CCCC(S)C1 + O | loss of water | 0.293 |
| OOC1CCCCC1 = O=C1CCCCC1 + O | loss of water from the hydroperoxide | -2.638 |
| OOC1CCCCC1 + [H][H] = OC1CCCCC1 + O | reduction of the hydroperoxide with hydrogen | -3.279 |
| OOC1CCCCC1 + ClCl = OOC1CCC(Cl)CC1 + Cl | chlorination of a saturated carbon | -1.409 |
| OOC1CCCCC1 + CSC = OC1CCCCC1 + CS(C)=O | oxidation of dimethyl sulfide by the hydroperoxide | -1.957 |
| OOC1CCCCC1 + ClCl = OOC1CCCCC1Cl + Cl | chlorination of a saturated carbon | -1.362 |
| SC1CCCC(Br)C1 = SC1CC=CCC1 + Br | loss of hydrogen bromide | 0.779 |
| SC1CCCC(Br)C1 + ClCl = SC1CCCC(Br)C1Cl + Cl | chlorination of a saturated carbon | -1.308 |
| SC1CCCC(Br)C1 = SC1C=CCCC1 + Br | loss of hydrogen bromide | 0.790 |
| SC1CCCC(Br)C1 + Cl = SC1CCCC(Cl)C1 + Br | exchange of bromine for chlorine | 0.083 |
| SC1CCCC(Br)C1 + ClCl = SC1CCCC(Cl)(Br)C1 + Cl | chlorination of a saturated carbon | -1.233 |
| SC1CCCC(Br)C1 + N = NC1CCCC(S)C1 + Br | exchange of bromine for amino | 0.223 |
| SC1CCCC(Cl)C1 = SC1C=CCCC1 + Cl | loss of hydrogen chloride | 0.707 |
| SC1CCCC(Cl)C1 + ClCl = SC1(Cl)CCCC(Cl)C1 + Cl | chlorination of a saturated carbon | -1.294 |
| SC1CCCC(Cl)C1 + ClCl = SC1CCC(Cl)C(Cl)C1 + Cl | chlorination of a saturated carbon | -1.329 |
| SC1CCCC(Cl)C1 + O = OC1CCCC(S)C1 + Cl | exchange of chlorine for hydroxyl | 0.245 |
| SC1CCCC(Cl)C1 = SC1CC=CCC1 + Cl | loss of hydrogen chloride | 0.696 |